Electron affinities of radicals (computed, isolated molecules, 298.15 K, ±2 kJ/mol)

radical	anion	electron affinity (kJ/mol)
[CH2]C(=O)Oc1cnc(CC)cn1	[CH2-]C(=O)Oc1cnc(CC)cn1	234.8